Heats of reaction (computed, gas phase, 298.15 K, machine-learned potential, ±4 kJ/mol)

reaction: type; heat of reaction (kJ/mol); ΔG (kJ/mol)
CC(C)(CO)c1cnc2ccc(Cl)nc2c1 + methane (C) -> CC(C)(C)c1cnc2ccc(Cl)nc2c1 + methanol (CO): exchange of groups with methane; 28.1; 19.3
CC(C)(COC(F)(F)F)C1CCCC1 + chlorine (ClCl) -> CC(CCl)(COC(F)(F)F)C1CCCC1 + hydrogen chloride (Cl): chlorination of a saturated carbon; -119.0; -116.0
CC(C)(COC(F)(F)F)c1ncc2ccncc2n1 + nitric acid (O[N+](=O)[O-]) -> CC(C)(COC(F)(F)F)c1ncc2ccnc([N+](=O)[O-])c2n1 + water (O): nitration of the aromatic ring with nitric acid; -100.2; -94.9